Conformers (calculated, gas phase, atoms numbered as in the SMILES, hydrogens last, ±0.4 kJ/mol)

**CC(=O)Oc1cc(CO)co1**

| conformer | shape | ΔE (kJ/mol) |
| --- | --- | --- |
| 1 | C1-C2-O4-C5 180°; C2-O4-C5-C6 0°; C6-C7-C8-O9 60°; C7-C8-O9-H18 51° | 0.00 |
| 2 | C1-C2-O4-C5 180°; C2-O4-C5-C6 0°; C6-C7-C8-O9 179°; C7-C8-O9-H18 179° | 3.82 |
| 3 | C1-C2-O4-C5 179°; C2-O4-C5-C6 -7°; C6-C7-C8-O9 -60°; C7-C8-O9-H18 172° | 5.27 |
| 4 | C1-C2-O4-C5 -178°; C2-O4-C5-C6 -103°; C6-C7-C8-O9 -78°; C7-C8-O9-H18 48° | 5.96 |

**CC(=O)Oc1cc(F)oc1C**

| conformer | shape | ΔE (kJ/mol) |
| --- | --- | --- |
| 1 | C1-C2-O4-C5 177°; C2-O4-C5-C6 -119° | 0.00 |
| 2 | C1-C2-O4-C5 180°; C2-O4-C5-C6 -2° | 0.96 |
| 3 | C1-C2-O4-C5 -3°; C2-O4-C5-C6 -86° | 15.47 |

**CC(=O)Oc1cc(S)oc1Cl**

| conformer | shape | ΔE (kJ/mol) |
| --- | --- | --- |
| 1 | C1-C2-O4-C5 -179°; C2-O4-C5-C6 -44°; C6-C7-S8-H16 -109° | 0.00 |
| 2 | C1-C2-O4-C5 -180°; C2-O4-C5-C6 -2°; C6-C7-S8-H16 2° | 9.90 |
| 3 | C1-C2-O4-C5 -179°; C2-O4-C5-C6 -111°; C6-C7-S8-H16 5° | 10.98 |
| 4 | C1-C2-O4-C5 1°; C2-O4-C5-C6 -103°; C6-C7-S8-H16 -109° | 17.02 |
| 5 | C1-C2-O4-C5 0°; C2-O4-C5-C6 -102°; C6-C7-S8-H16 -4° | 25.47 |

**CC(=O)Oc1cc([N+](=O)[O-])oc1CN**

| conformer | shape | ΔE (kJ/mol) |
| --- | --- | --- |
| 1 | C1-C2-O4-C5 177°; C2-O4-C5-C6 -120°; C6-C7-N8-O9 -180°; O11-C12-C13-N14 74°; C12-C13-N14-H21 -62° | 0.00 |
| 2 | C1-C2-O4-C5 -177°; C2-O4-C5-C6 124°; C6-C7-N8-O9 -2°; O11-C12-C13-N14 -74°; C12-C13-N14-H21 -69° | 5.96 |
| 3 | C1-C2-O4-C5 180°; C2-O4-C5-C6 -47°; C6-C7-N8-O9 -2°; O11-C12-C13-N14 62°; C12-C13-N14-H21 -61° | 5.97 |
| 4 | C1-C2-O4-C5 176°; C2-O4-C5-C6 -122°; C6-C7-N8-O9 2°; O11-C12-C13-N14 -46°; C12-C13-N14-H21 61° | 6.79 |
| 5 | C1-C2-O4-C5 176°; C2-O4-C5-C6 -122°; C6-C7-N8-O9 0°; O11-C12-C13-N14 -55°; C12-C13-N14-H21 179° | 9.88 |

**CC(=O)Oc1coc(Cc2ccccc2)c1**

| conformer | shape | ΔE (kJ/mol) |
| --- | --- | --- |
| 1 | C1-C2-O4-C5 -179°; C2-O4-C5-C6 1°; O7-C8-C9-C10 -178°; C8-C9-C10-C11 -91° | 0.00 |
| 2 | C1-C2-O4-C5 180°; C2-O4-C5-C6 -1°; O7-C8-C9-C10 68°; C8-C9-C10-C11 85° | 2.98 |
| 3 | C1-C2-O4-C5 179°; C2-O4-C5-C6 -1°; O7-C8-C9-C10 64°; C8-C9-C10-C11 -106° | 3.00 |

**CC(=O)Oc1oc(C(F)(F)F)cc1CN**

| conformer | shape | ΔE (kJ/mol) |
| --- | --- | --- |
| 1 | C1-C2-O4-C5 178°; C2-O4-C5-O6 -117°; O6-C7-C8-F9 -60°; C12-C13-C14-N15 66°; C13-C14-N15-H22 -178° | 0.00 |
| 2 | C1-C2-O4-C5 -178°; C2-O4-C5-O6 114°; O6-C7-C8-F9 -58°; C12-C13-C14-N15 -75°; C13-C14-N15-H22 -54° | 0.37 |
| 3 | C1-C2-O4-C5 178°; C2-O4-C5-O6 -102°; O6-C7-C8-F9 -60°; C12-C13-C14-N15 -45°; C13-C14-N15-H22 175° | 4.13 |